**Vibrations (computed, isolated molecules, harmonic)**

C#CC[C@@H](C=O)/C=C\SC, C8H10OS:

Harmonic vibrations (cm^-1): 27, 41, 65, 89, 114, 140, 166, 199, 246, 274, 333, 351, 469, 489, 607, 645, 649, 677, 720, 735, 763, 855, 891, 949, 978, 980, 1000, 1037, 1079, 1131, 1192, 1255, 1269, 1312, 1354, 1371, 1385, 1416, 1477, 1478, 1491, 1647, 1774, 2178, 2937, 3008, 3053, 3060, 3105, 3145, 3155, 3157, 3175, 3465
Zero-point energy: 4.250 eV
Entropy at 298.15 K (vibrations below 60 cm^-1 counted as 60): 460.5 J/(mol K)
Rotational constants (GHz): 1.390, 0.695, 0.504

C=C(C)CC(=N)OCCc1ccccc1, C13H17NO:

Harmonic vibrations (cm^-1): 23, 25, 38, 51, 78, 112, 126, 166, 192, 242, 298, 314, 360, 376, 411, 412, 451, 500, 510, 565, 618, 629, 664, 713, 743, 762, 793, 835, 855, 863, 880, 912, 926, 930, 946, 990, 992, 1006, 1018, 1033, 1050, 1051, 1053, 1072, 1075, 1112, 1129, 1172, 1198, 1206, 1232, 1252, 1284, 1318, 1332, 1336, 1343, 1365, 1397, 1417, 1439, 1451, 1473, 1488, 1491, 1492, 1503, 1504, 1533, 1632, 1655, 1700, 1708, 3031, 3050, 3057, 3076, 3092, 3098, 3109, 3130, 3139, 3143, 3168, 3170, 3184, 3194, 3206, 3233, 3497
Zero-point energy: 7.464 eV
Entropy at 298.15 K (vibrations below 60 cm^-1 counted as 60): 515.5 J/(mol K)
Rotational constants (GHz): 1.834, 0.212, 0.205

c1nc2c(o1)CCC2, C6H7NO:

Harmonic vibrations (cm^-1): 118, 200, 250, 423, 569, 632, 668, 714, 732, 830, 831, 899, 918, 943, 1001, 1066, 1083, 1099, 1165, 1219, 1229, 1263, 1276, 1305, 1331, 1375, 1427, 1491, 1507, 1522, 1524, 1694, 3049, 3050, 3073, 3098, 3100, 3128, 3285
Zero-point energy: 3.353 eV
Entropy at 298.15 K (vibrations below 60 cm^-1 counted as 60): 328.7 J/(mol K)
Rotational constants (GHz): 4.711, 2.080, 1.487

CC/C=N/OC(=O)CC(F)F, C6H9F2NO2:

Harmonic vibrations (cm^-1): 20, 29, 64, 70, 106, 152, 168, 226, 250, 320, 339, 378, 421, 486, 566, 594, 647, 750, 770, 906, 908, 920, 949, 984, 1051, 1071, 1110, 1121, 1136, 1150, 1199, 1256, 1294, 1344, 1352, 1392, 1407, 1428, 1445, 1465, 1477, 1503, 1511, 1695, 1834, 3032, 3058, 3063, 3080, 3121, 3132, 3136, 3141, 3150
Zero-point energy: 4.165 eV
Entropy at 298.15 K (vibrations below 60 cm^-1 counted as 60): 459.6 J/(mol K)
Rotational constants (GHz): 3.538, 0.372, 0.366

COc1csc(Br)n1, C4H4BrNOS:

Harmonic vibrations (cm^-1): 64, 148, 162, 199, 269, 271, 338, 461, 514, 610, 668, 717, 728, 874, 950, 1046, 1065, 1185, 1200, 1225, 1357, 1438, 1488, 1498, 1512, 1589, 3054, 3133, 3172, 3275
Zero-point energy: 2.121 eV
Entropy at 298.15 K (vibrations below 60 cm^-1 counted as 60): 382.8 J/(mol K)
Rotational constants (GHz): 2.244, 0.699, 0.535

O=C(Nc1[nH]nnc1[C@@H](O)c1nnns1)c1nnon1, C6H4N10O3S:

Harmonic vibrations (cm^-1): 28, 33, 50, 58, 60, 100, 126, 163, 174, 216, 232, 234, 287, 313, 346, 365, 403, 458, 492, 537, 572, 625, 647, 652, 658, 664, 682, 694, 727, 751, 759, 764, 795, 802, 842, 914, 946, 961, 1023, 1040, 1046, 1080, 1094, 1122, 1208, 1232, 1242, 1256, 1290, 1296, 1306, 1323, 1352, 1372, 1436, 1462, 1489, 1522, 1549, 1598, 1680, 1756, 3004, 3372, 3606, 3703
Zero-point energy: 3.942 eV
Entropy at 298.15 K (vibrations below 60 cm^-1 counted as 60): 545.7 J/(mol K)
Rotational constants (GHz): 0.452, 0.228, 0.158